## Calculated conformers of C[C@@H]([C@@H]1CCOCOC1)[C@H](C#N)/N=N/c1ccc2ccccc2c1 (isolated molecules, atoms numbered as in the SMILES, hydrogens last, from a machine-learned potential, ±0.1 kcal/mol)

{"conformer": "1", "shape": "C1-C2-C3-C4 68°; C1-C2-C10-C11 -175°; C2-C10-N13-N14 -118°; N13-N14-C15-C16 2°", "energy_above_the_lowest_kcal_per_mol": 0.00}
{"conformer": "2", "shape": "C1-C2-C3-C4 68°; C1-C2-C10-C11 -179°; C2-C10-N13-N14 -121°; N13-N14-C15-C16 -1°", "energy_above_the_lowest_kcal_per_mol": 1.22}
{"conformer": "3", "shape": "C1-C2-C3-C4 66°; C1-C2-C10-C11 -178°; C2-C10-N13-N14 -117°; N13-N14-C15-C16 175°", "energy_above_the_lowest_kcal_per_mol": 1.24}
{"conformer": "4", "shape": "C1-C2-C3-C4 -65°; C1-C2-C10-C11 -76°; C2-C10-N13-N14 137°; N13-N14-C15-C16 -1°", "energy_above_the_lowest_kcal_per_mol": 1.78}
{"conformer": "5", "shape": "C1-C2-C3-C4 69°; C1-C2-C10-C11 -51°; C2-C10-N13-N14 -99°; N13-N14-C15-C16 168°", "energy_above_the_lowest_kcal_per_mol": 1.96}